Reaction energies (computed, isolated molecules, 298.15 K, from a machine-learned potential, ±3 kJ/mol)

reaction: reaction enthalpy (kJ/mol); ΔG (kJ/mol); log10 K
NNCOc1nnsn1 + ClCl -> NNC(Cl)Oc1nnsn1 + Cl: -118; -115; 20.1